Reaction energies (computed, gas phase, 298.15 K, machine-learned potential, ±0.8 kcal/mol):

{"reaction": "N#Cc1ccc2nc(C#N)[nH]c2c1 + C (methane) -> C#N (hydrogen cyanide) + Cc1ccc2nc(C#N)[nH]c2c1", "heat_of_reaction_kcal_per_mol": 7.6, "gibbs_energy_of_reaction_kcal_per_mol": 6.6}
{"reaction": "N#Cc1ccc2nc(C#N)[nH]c2c1 + O (water) -> N#Cc1ccc2nc(C(N)=O)[nH]c2c1", "heat_of_reaction_kcal_per_mol": -29.0, "gibbs_energy_of_reaction_kcal_per_mol": -17.6}
{"reaction": "N#Cc1ccc2nc(C#N)[nH]c2c1 + O[N+](=O)[O-] (nitric acid) -> N#Cc1nc2ccc(C#N)c([N+](=O)[O-])c2[nH]1 + O (water)", "heat_of_reaction_kcal_per_mol": -24.8, "gibbs_energy_of_reaction_kcal_per_mol": -23.1}
{"reaction": "N#Cc1ccc2nc(C#N)[nH]c2c1 + O[N+](=O)[O-] (nitric acid) -> N#Cc1cc([N+](=O)[O-])c2nc(C#N)[nH]c2c1 + O (water)", "heat_of_reaction_kcal_per_mol": -21.3, "gibbs_energy_of_reaction_kcal_per_mol": -20.0}
{"reaction": "N#Cc1ccc2nc(C#N)[nH]c2c1 + C (methane) -> C#N (hydrogen cyanide) + Cc1nc2ccc(C#N)cc2[nH]1", "heat_of_reaction_kcal_per_mol": -0.8, "gibbs_energy_of_reaction_kcal_per_mol": -1.7}
{"reaction": "N#Cc1ccc2nc(C#N)[nH]c2c1 + ClCl (chlorine) -> N#Cc1nc2cc(Cl)c(C#N)cc2[nH]1 + Cl (hydrogen chloride)", "heat_of_reaction_kcal_per_mol": -26.0, "gibbs_energy_of_reaction_kcal_per_mol": -25.5}
{"reaction": "N#Cc1ccc2nc(C#N)[nH]c2c1 + O (water) -> N#Cc1nc2ccc(C(N)=O)cc2[nH]1", "heat_of_reaction_kcal_per_mol": -18.7, "gibbs_energy_of_reaction_kcal_per_mol": -7.3}
{"reaction": "N#Cc1ccc2nc(C#N)[nH]c2c1 + ClCl (chlorine) -> N#Cc1nc2ccc(C#N)c(Cl)c2[nH]1 + Cl (hydrogen chloride)", "heat_of_reaction_kcal_per_mol": -27.3, "gibbs_energy_of_reaction_kcal_per_mol": -26.8}
{"reaction": "CC(=O)OC=CC(=O)OCC(C)(C)C + Br (hydrogen bromide) -> CC(=O)OC(Br)CC(=O)OCC(C)(C)C", "heat_of_reaction_kcal_per_mol": -15.2, "gibbs_energy_of_reaction_kcal_per_mol": -4.2}
{"reaction": "CC(=O)OC=CC(=O)OCC(C)(C)C + O (water) -> CC(=O)OCC(O)C(=O)OCC(C)(C)C", "heat_of_reaction_kcal_per_mol": -9.6, "gibbs_energy_of_reaction_kcal_per_mol": 2.4}
{"reaction": "CC(=O)OC=CC(=O)OCC(C)(C)C + C=CC=C (1,3-butadiene) -> CC(=O)OC1CC=CCC1C(=O)OCC(C)(C)C", "heat_of_reaction_kcal_per_mol": -41.2, "gibbs_energy_of_reaction_kcal_per_mol": -25.6}
{"reaction": "CC(=O)OC=CC(=O)OCC(C)(C)C + Cl (hydrogen chloride) -> CC(=O)OC(Cl)CC(=O)OCC(C)(C)C", "heat_of_reaction_kcal_per_mol": -13.9, "gibbs_energy_of_reaction_kcal_per_mol": -2.9}
{"reaction": "CC(=O)OC=CC(=O)OCC(C)(C)C + O (water) -> CC(=O)OC=CC(=O)O + CC(C)(C)CO", "heat_of_reaction_kcal_per_mol": 5.0, "gibbs_energy_of_reaction_kcal_per_mol": 3.0}
{"reaction": "CC(=O)OC=CC(=O)OCC(C)(C)C + Cl (hydrogen chloride) -> CC(=O)OCC(Cl)C(=O)OCC(C)(C)C", "heat_of_reaction_kcal_per_mol": -9.7, "gibbs_energy_of_reaction_kcal_per_mol": 1.8}
{"reaction": "CC(=O)OC=CC(=O)OCC(C)(C)C + C (methane) -> CC(C)C (isobutane) + CCOC(=O)C=COC(C)=O", "heat_of_reaction_kcal_per_mol": 5.4, "gibbs_energy_of_reaction_kcal_per_mol": 3.3}
{"reaction": "CC(=O)OC=CC(=O)OCC(C)(C)C + [H][H] (hydrogen) -> CC(=O)OCCC(=O)OCC(C)(C)C", "heat_of_reaction_kcal_per_mol": -28.2, "gibbs_energy_of_reaction_kcal_per_mol": -19.0}
{"reaction": "NCc1cncc(Cl)c1 + ClCl (chlorine) -> NCc1cc(Cl)cnc1Cl + Cl (hydrogen chloride)", "heat_of_reaction_kcal_per_mol": -30.8, "gibbs_energy_of_reaction_kcal_per_mol": -30.1}
{"reaction": "NCc1cncc(Cl)c1 + ClCl (chlorine) -> NCc1cnc(Cl)c(Cl)c1 + Cl (hydrogen chloride)", "heat_of_reaction_kcal_per_mol": -28.9, "gibbs_energy_of_reaction_kcal_per_mol": -28.2}
{"reaction": "NCc1cncc(Cl)c1 + O[N+](=O)[O-] (nitric acid) -> NCc1cc(Cl)cnc1[N+](=O)[O-] + O (water)", "heat_of_reaction_kcal_per_mol": -27.1, "gibbs_energy_of_reaction_kcal_per_mol": -25.5}
{"reaction": "NCc1cncc(Cl)c1 + ClCl (chlorine) -> NC(Cl)c1cncc(Cl)c1 + Cl (hydrogen chloride)", "heat_of_reaction_kcal_per_mol": -33.0, "gibbs_energy_of_reaction_kcal_per_mol": -31.9}
{"reaction": "NCc1cncc(Cl)c1 + C (methane) -> CN (methylamine) + Cc1cncc(Cl)c1", "heat_of_reaction_kcal_per_mol": 4.1, "gibbs_energy_of_reaction_kcal_per_mol": 1.7}
{"reaction": "NCc1cncc(Cl)c1 + O[N+](=O)[O-] (nitric acid) -> NCc1cnc([N+](=O)[O-])c(Cl)c1 + O (water)", "heat_of_reaction_kcal_per_mol": -23.8, "gibbs_energy_of_reaction_kcal_per_mol": -22.6}
{"reaction": "N#CCC(=O)CC1CC1 + CO (methanol) -> COC(O)(CC#N)CC1CC1", "heat_of_reaction_kcal_per_mol": -11.4, "gibbs_energy_of_reaction_kcal_per_mol": 2.0}
{"reaction": "N#CCC(=O)CC1CC1 + C#N (hydrogen cyanide) -> N#CCC(O)(C#N)CC1CC1", "heat_of_reaction_kcal_per_mol": -12.0, "gibbs_energy_of_reaction_kcal_per_mol": -0.3}
{"reaction": "N#CCC(=O)CC1CC1 + [H][H] (hydrogen) -> CCCCC(=O)CC#N", "heat_of_reaction_kcal_per_mol": -36.5, "gibbs_energy_of_reaction_kcal_per_mol": -29.3}
{"reaction": "N#CCC(=O)CC1CC1 + C (methane) -> CCC#N + O=CCC1CC1", "heat_of_reaction_kcal_per_mol": 7.2, "gibbs_energy_of_reaction_kcal_per_mol": 4.9}
{"reaction": "N#CCC(=O)CC1CC1 + ClCl (chlorine) -> N#CC(Cl)C(=O)CC1CC1 + Cl (hydrogen chloride)", "heat_of_reaction_kcal_per_mol": -21.0, "gibbs_energy_of_reaction_kcal_per_mol": -20.6}
{"reaction": "N#CCC(=O)CC1CC1 + O (water) -> NC(=O)CC(=O)CC1CC1", "heat_of_reaction_kcal_per_mol": -20.1, "gibbs_energy_of_reaction_kcal_per_mol": -8.6}
{"reaction": "N#CCC(=O)CC1CC1 + [H][H] (hydrogen) -> N#CCC(O)CC1CC1", "heat_of_reaction_kcal_per_mol": -17.4, "gibbs_energy_of_reaction_kcal_per_mol": -8.4}
{"reaction": "N#CCC(=O)CC1CC1 + CN (methylamine) -> CN=C(CC#N)CC1CC1 + O (water)", "heat_of_reaction_kcal_per_mol": -1.6, "gibbs_energy_of_reaction_kcal_per_mol": -0.5}